**Conformers, computed (isolated molecules, atoms numbered as in the SMILES, hydrogens last, from a machine-learned potential, ±0.4 kJ/mol)**

[N-]=[N+]=NCCOc1ccccc1:

conformer  shape                                                                    energy above the lowest (kJ/mol)
1          N2-N3-C4-C5 -79°; N3-C4-C5-O6 67°; C4-C5-O6-C7 -177°; C5-O6-C7-C8 177°   0.00
2          N2-N3-C4-C5 -79°; N3-C4-C5-O6 61°; C4-C5-O6-C7 74°; C5-O6-C7-C8 12°      4.43
3          N2-N3-C4-C5 -180°; N3-C4-C5-O6 180°; C4-C5-O6-C7 180°; C5-O6-C7-C8 0°    5.41
4          N2-N3-C4-C5 78°; N3-C4-C5-O6 179°; C4-C5-O6-C7 -178°; C5-O6-C7-C8 179°   5.82
5          N2-N3-C4-C5 -61°; N3-C4-C5-O6 -66°; C4-C5-O6-C7 -180°; C5-O6-C7-C8 179°  7.17

[N-]=[N+]=NCCS:

conformer  shape                                                   energy above the lowest (kJ/mol)
1          N2-N3-C4-C5 173°; N3-C4-C5-S6 -66°; C4-C5-S6-H11 60°    0.00
2          N2-N3-C4-C5 72°; N3-C4-C5-S6 180°; C4-C5-S6-H11 -67°    1.58
3          N2-N3-C4-C5 72°; N3-C4-C5-S6 65°; C4-C5-S6-H11 -55°     1.64
4          N2-N3-C4-C5 -94°; N3-C4-C5-S6 65°; C4-C5-S6-H11 70°     2.53
5          N2-N3-C4-C5 178°; N3-C4-C5-S6 -179°; C4-C5-S6-H11 -68°  2.65

11
[N-]=[N+]=NCCS conformer 1, 0.00 kJ/mol
N -2.2893 -2.4260 -0.1446
N -1.5463 -1.6107 0.1214
N -0.8093 -0.7057 0.5162
C 0.3251 -0.4191 -0.3814
C 1.0262 0.8170 0.1362
S 0.0181 2.3155 0.0235
H 1.0171 -1.2654 -0.3760
H -0.0295 -0.2538 -1.4000
H 1.3469 0.6632 1.1641
H 1.9091 1.0133 -0.4695
H -0.9682 1.8718 0.8101

11
[N-]=[N+]=NCCS conformer 2, 1.58 kJ/mol
N -2.7960 -1.3745 0.6483
N -2.1472 -0.6572 0.0541
N -1.5341 0.1146 -0.6878
C -0.2886 0.6414 -0.0975
C 0.7945 -0.4218 -0.0339
S 2.3334 0.2106 0.6791
H 0.0191 1.4550 -0.7482
H -0.4736 1.0527 0.8962
H 0.4905 -1.2354 0.6251
H 0.9784 -0.8419 -1.0197
H 2.6237 1.0565 -0.3156

11
[N-]=[N+]=NCCS conformer 3, 1.64 kJ/mol
N 1.8424 2.1987 0.5295
N 1.3784 1.3871 -0.1141
N 0.8905 0.5884 -0.9184
C 0.4931 -0.6949 -0.3080
C -0.7425 -0.5577 0.5631
S -2.2296 -0.1020 -0.3627
H 1.3213 -1.0971 0.2812
H 0.2974 -1.3634 -1.1406
H -0.5665 0.1590 1.3651
H -0.9698 -1.5187 1.0231
H -1.7148 1.0006 -0.9183

11
[N-]=[N+]=NCCS conformer 4, 2.53 kJ/mol
N -2.5661 -1.5142 -0.2296
N -1.7396 -0.8698 -0.6621
N -0.9395 -0.1314 -1.2437
C 0.4392 -0.1957 -0.7402
C 0.7162 0.8779 0.2987
S -0.2447 0.6910 1.8219
H 1.0804 -0.0270 -1.6039
H 0.6623 -1.1862 -0.3386
H 1.7788 0.9100 0.5325
H 0.4293 1.8496 -0.1000
H 0.3837 -0.4041 2.2649

[N-]=[N+]=NCCc1ccc(C(F)(F)F)cc1:

conformer  shape                                                                     energy above the lowest (kJ/mol)
1          N2-N3-C4-C5 92°; N3-C4-C5-C6 -63°; C4-C5-C6-C7 -84°; C8-C9-C10-F11 34°    0.00
2          N2-N3-C4-C5 69°; N3-C4-C5-C6 178°; C4-C5-C6-C7 -90°; C8-C9-C10-F11 89°    2.15
3          N2-N3-C4-C5 167°; N3-C4-C5-C6 -67°; C4-C5-C6-C7 87°; C8-C9-C10-F11 149°   2.72
4          N2-N3-C4-C5 -172°; N3-C4-C5-C6 67°; C4-C5-C6-C7 90°; C8-C9-C10-F11 -111°  2.78
5          N2-N3-C4-C5 -180°; N3-C4-C5-C6 180°; C4-C5-C6-C7 89°; C8-C9-C10-F11 151°  3.10

C=CC[C@@H](C)OO:

conformer  shape                                                                      energy above the lowest (kJ/mol)
1          C1-C2-C3-C4 124°; C2-C3-C4-C5 -169°; C3-C4-O6-O7 -59°; C4-O6-O7-H17 100°   0.00
2          C1-C2-C3-C4 -119°; C2-C3-C4-C5 72°; C3-C4-O6-O7 66°; C4-O6-O7-H17 116°     0.67
3          C1-C2-C3-C4 -117°; C2-C3-C4-C5 175°; C3-C4-O6-O7 172°; C4-O6-O7-H17 -113°  1.67
4          C1-C2-C3-C4 -120°; C2-C3-C4-C5 173°; C3-C4-O6-O7 167°; C4-O6-O7-H17 115°   2.58
5          C1-C2-C3-C4 124°; C2-C3-C4-C5 -57°; C3-C4-O6-O7 69°; C4-O6-O7-H17 -121°    2.82

17
C=CC[C@@H](C)OO conformer 1, 0.00 kJ/mol
C -2.3604 0.3329 0.9791
C -1.4253 0.8559 0.1863
C 0.0445 0.7143 0.4245
C 0.7674 0.0931 -0.7673
C 2.1959 -0.2873 -0.4417
O 0.0398 -1.0089 -1.3119
O -0.1169 -1.9960 -0.2623
H -2.0889 -0.2189 1.8709
H -3.4133 0.4560 0.7715
H -1.7266 1.4062 -0.6984
H 0.2197 0.1096 1.3148
H 0.4927 1.6945 0.6067
H 0.7435 0.7901 -1.6095
H 2.7491 0.5866 -0.0983
H 2.6913 -0.6922 -1.3213
H 2.2100 -1.0384 0.3454
H -1.0224 -1.7976 0.0116

17
C=CC[C@@H](C)OO conformer 2, 0.67 kJ/mol
C -1.6932 -1.7596 1.0317
C -0.6136 -1.5177 0.2896
C 0.4043 -0.4641 0.5901
C 0.5023 0.5755 -0.5208
C -0.6987 1.4937 -0.5770
O 1.6071 1.4516 -0.3010
O 2.8140 0.6503 -0.4141
H -2.3934 -2.5402 0.7717
H -1.8960 -1.1855 1.9265
H -0.4429 -2.1154 -0.6004
H 1.3871 -0.9235 0.7009
H 0.1624 0.0411 1.5270
H 0.6477 0.0747 -1.4830
H -0.6085 2.2021 -1.3972
H -1.6018 0.9034 -0.7148
H -0.7877 2.0467 0.3573
H 3.2108 1.0668 -1.1865

17
C=CC[C@@H](C)OO conformer 3, 1.67 kJ/mol
C -2.1974 0.6930 -1.6715
C -0.9012 0.7216 -1.3658
C -0.1560 -0.4376 -0.7823
C 0.3973 -0.1596 0.6100
C 1.0426 -1.3791 1.2311
O 1.3534 0.8815 0.4055
O 1.7889 1.3229 1.7175
H -2.6982 1.5565 -2.0842
H -2.7903 -0.2000 -1.5196
H -0.3337 1.6298 -1.5282
H 0.6858 -0.7108 -1.4240
H -0.8132 -1.3060 -0.7170
H -0.3982 0.2269 1.2534
H 0.2950 -2.1534 1.4009
H 1.4994 -1.1232 2.1834
H 1.8114 -1.7731 0.5673
H 1.4143 2.2106 1.7236

17
C=CC[C@@H](C)OO conformer 4, 2.58 kJ/mol
C 1.1419 0.5781 2.6251
C 0.3350 0.8528 1.6016
C -0.3638 -0.1926 0.7902
C 0.0181 -0.1636 -0.6843
C -0.5688 -1.3264 -1.4556
O -0.4901 1.0862 -1.1528
O 0.1003 1.3206 -2.4573
H 1.3284 -0.4425 2.9344
H 1.6331 1.3628 3.1816
H 0.1678 1.8822 1.3102
H -0.1308 -1.1838 1.1823
H -1.4478 -0.0623 0.8547
H 1.1055 -0.1417 -0.7855
H -0.3342 -1.2428 -2.5145
H -1.6513 -1.3524 -1.3302
H -0.1545 -2.2658 -1.0908
H -0.6888 1.2911 -3.0089

CC#C[C@@H](C)OO:

conformer  shape                                 energy above the lowest (kJ/mol)
1          C3-C4-O6-O7 65°; C4-O6-O7-H15 -84°    0.00
2          C3-C4-O6-O7 -64°; C4-O6-O7-H15 87°    2.87
3          C3-C4-O6-O7 172°; C4-O6-O7-H15 -118°  6.99
4          C3-C4-O6-O7 168°; C4-O6-O7-H15 117°   7.90
5          C3-C4-O6-O7 -62°; C4-O6-O7-H15 -117°  10.18

15
CC#C[C@@H](C)OO conformer 1, 0.00 kJ/mol
C 2.4719 -1.3896 -0.5194
C 1.1671 -0.7692 -0.3108
C 0.0838 -0.2700 -0.1274
C -1.2266 0.3555 0.0896
C -1.5431 0.5369 1.5619
O -1.2596 1.6713 -0.4591
O -1.1220 1.5423 -1.8894
H 2.3958 -2.4716 -0.4309
H 3.1910 -1.0358 0.2164
H 2.8550 -1.1577 -1.5112
H -1.9977 -0.2399 -0.4030
H -1.5559 -0.4326 2.0539
H -2.5154 1.0107 1.6743
H -0.7838 1.1577 2.0313
H -0.1605 1.4920 -1.9763

15
CC#C[C@@H](C)OO conformer 2, 2.87 kJ/mol
C -2.2855 1.7926 -0.0515
C -1.0178 1.0747 0.0389
C 0.0307 0.4850 0.1330
C 1.2953 -0.2536 0.2335
C 1.1348 -1.5881 0.9378
O 1.9079 -0.3934 -1.0503
O 1.0270 -1.1877 -1.8749
H -2.6621 1.7805 -1.0723
H -2.1638 2.8297 0.2539
H -3.0322 1.3306 0.5910
H 2.0290 0.3622 0.7574
H 0.4310 -2.2134 0.3965
H 0.7604 -1.4282 1.9472
H 2.0981 -2.0907 0.9876
H 0.4473 -0.5003 -2.2277

15
CC#C[C@@H](C)OO conformer 3, 6.99 kJ/mol
C 2.2718 1.3744 1.7033
C 1.2224 0.6503 0.9944
C 0.3636 0.0441 0.4044
C -0.6939 -0.6627 -0.3147
C -1.8138 0.2643 -0.7510
O -0.0397 -1.2587 -1.4430
O -1.0300 -2.1278 -2.0572
H 3.2400 1.1767 1.2476
H 2.3174 1.0646 2.7454
H 2.0918 2.4471 1.6711
H -1.0897 -1.4676 0.3096
H -1.4101 1.0575 -1.3763
H -2.2853 0.7085 0.1237
H -2.5578 -0.2950 -1.3119
H -0.5868 -2.9757 -1.9452

15
CC#C[C@@H](C)OO conformer 4, 7.90 kJ/mol
C 0.5353 2.5564 1.8097
C 0.3248 1.4733 0.8555
C 0.1444 0.5880 0.0575
C -0.0610 -0.5089 -0.8856
C 0.4558 -1.8305 -0.3456
O -1.4763 -0.5388 -1.1144
O -1.6722 -1.4245 -2.2484
H -0.4119 3.0319 2.0565
H 1.1971 3.3129 1.3931
H 0.9785 2.1813 2.7299
H 0.4208 -0.2729 -1.8368
H -0.0394 -2.0651 0.5947
H 1.5273 -1.7613 -0.1681
H 0.2727 -2.6241 -1.0658
H -2.1959 -2.1176 -1.8321

CC(=O)C[C@@H](C)OO:

conformer  shape                                                                                                     energy above the lowest (kJ/mol)
1          C1-C2-C4-C5 -91°; C2-C4-C5-C6 -168°; C4-C5-O7-O8 -59°; C5-O7-O8-H18 93°; hydrogen bond O8-H···O3 1.99 Å   0.00
2          C1-C2-C4-C5 105°; C2-C4-C5-C6 -74°; C4-C5-O7-O8 57°; C5-O7-O8-H18 -93°; hydrogen bond O8-H···O3 1.96 Å    1.46
3          C1-C2-C4-C5 -171°; C2-C4-C5-C6 74°; C4-C5-O7-O8 65°; C5-O7-O8-H18 108°                                    4.87
4          C1-C2-C4-C5 -176°; C2-C4-C5-C6 178°; C4-C5-O7-O8 107°; C5-O7-O8-H18 -70°; hydrogen bond O8-H···O3 1.86 Å  4.92
5          C1-C2-C4-C5 -94°; C2-C4-C5-C6 -59°; C4-C5-O7-O8 63°; C5-O7-O8-H18 119°                                    6.95

18
CC(=O)C[C@@H](C)OO conformer 1, 0.00 kJ/mol
C 1.0123 -0.3180 2.3176
C 1.1487 0.2805 0.9474
O 2.2286 0.3852 0.3990
C -0.1161 0.7145 0.2433
C -0.6770 -0.4300 -0.6111
C -1.7603 0.0522 -1.5526
O 0.3609 -1.1201 -1.2978
O 1.0564 -0.1609 -2.1313
H 0.6229 0.4325 3.0063
H 0.2895 -1.1345 2.2899
H 1.9728 -0.6815 2.6671
H 0.1202 1.5589 -0.4017
H -0.8784 1.0180 0.9611
H -1.0653 -1.2174 0.0407
H -1.3425 0.7653 -2.2596
H -2.1772 -0.7866 -2.1052
H -2.5602 0.5383 -0.9943
H 1.7644 0.1036 -1.5187

18
CC(=O)C[C@@H](C)OO conformer 2, 1.46 kJ/mol
C -0.8537 -0.0682 2.1103
C -0.7636 0.7031 0.8250
O -1.7378 1.2463 0.3406
C 0.5850 0.8021 0.1449
C 0.6897 -0.0936 -1.1016
C 0.8389 -1.5666 -0.7793
O -0.4760 -0.0305 -1.9046
O -0.6988 1.3523 -2.2607
H -1.8819 -0.1105 2.4544
H -0.2286 0.4154 2.8623
H -0.4586 -1.0745 1.9692
H 1.3885 0.5352 0.8312
H 0.7190 1.8381 -0.1602
H 1.5451 0.2536 -1.6867
H 0.9108 -2.1422 -1.6993
H 1.7405 -1.7331 -0.1922
H -0.0211 -1.9305 -0.2187
H -1.2973 1.6035 -1.5348

18
CC(=O)C[C@@H](C)OO conformer 3, 4.87 kJ/mol
C -1.0637 -2.2632 -1.1415
C -0.3445 -0.9421 -1.0628
O -0.0773 -0.3008 -2.0566
C 0.0264 -0.4674 0.3226
C 0.5527 0.9546 0.3598
C -0.5311 1.9904 0.1592
O 1.0930 1.2472 1.6500
O 2.2516 0.3922 1.8320
H -0.5649 -3.0106 -0.5256
H -2.0739 -2.1423 -0.7480
H -1.1153 -2.5956 -2.1734
H 0.7911 -1.1469 0.7061
H -0.8366 -0.5713 0.9854
H 1.3372 1.0750 -0.3888
H -1.2943 1.8918 0.9307
H -0.1157 2.9945 0.2068
H -0.9888 1.8467 -0.8167
H 2.9541 1.0478 1.7608

18
CC(=O)C[C@@H](C)OO conformer 4, 4.92 kJ/mol
C 2.3459 1.3359 -0.5174
C 1.4093 0.3107 0.0616
O 1.8256 -0.5905 0.7624
C -0.0512 0.4730 -0.2864
C -1.0074 -0.5144 0.3681
C -2.4442 -0.2178 -0.0143
O -0.7124 -1.8398 -0.0790
O -0.0753 -2.5706 0.9932
H 2.2882 1.3105 -1.6059
H 2.0483 2.3360 -0.2026
H 3.3621 1.1314 -0.1970
H -0.3407 1.4994 -0.0424
H -0.1383 0.3902 -1.3741
H -0.8896 -0.4996 1.4509
H -2.5736 -0.3139 -1.0921
H -3.1108 -0.9216 0.4770
H -2.7196 0.7954 0.2769
H 0.7837 -2.1142 1.0210